Reaction energies, computed (isolated molecules, 298.15 K, machine-learned potential, ±2 kJ/mol)

reaction	type	heat of reaction (kJ/mol)	Gibbs energy of reaction (kJ/mol)
CC=C=CS(C)(=O)=O + [H][H] (hydrogen) -> CCC=CS(C)(=O)=O	hydrogenation of the C=C bond	-170	-131